Deprotonation enthalpies (calculated, gas phase, 298.15 K, ±0.03 eV):

**O=S(=O)(c1ncon1)C1CCCCC1**

ion formed: atom; deprotonation enthalpy (eV)
- O=S(=O)(c1ncon1)[C-]1CCCCC1: C; 15.424

**O=S(=O)(c1nnc(C=NO)c(F)c1Cl)C1CCC1**

- O=S(=O)(c1nnc(C=N[O-])c(F)c1Cl)C1CCC1: O; 14.392
- O=S(=O)(c1nnc(C=NO)c(F)c1Cl)[C-]1CCC1: C; 15.467

**O=S(=O)(c1nnn[nH]1)C1CCC(S(=O)(=O)c2nccn2CO)NC1**

- O=S(=O)(c1nnn[n-]1)C1CCC(S(=O)(=O)c2nccn2CO)NC1: N; 13.403
- O=S(=O)(c1nnn[nH]1)[C-]1CCC(S(=O)(=O)c2nccn2CO)NC1: C; 14.557
- O=S(=O)(c1nccn1CO)[C-]1CCC(S(=O)(=O)c2nnn[nH]2)CN1: C; 14.957

**O=[N+]([O-])C(CCc1nccnc1C=NO)c1ccccc1**

- O=[N+]([O-])[C-](CCc1nccnc1C=NO)c1ccccc1: C; 14.586
- O=[N+]([O-])C(CCc1nccnc1C=N[O-])c1ccccc1: O; 14.621